Geometry and vibrations, computed (isolated molecules, Å, at the energy minimum)

N#CCNC(=O)CO, C4H6N2O2:

Vibrational wavenumbers, cm⁻¹: 29, 61, 101, 159, 213, 249, 319, 342, 505, 519, 558, 619, 664, 868, 926, 1033, 1051, 1100, 1127, 1204, 1261, 1286, 1310, 1388, 1442, 1476, 1501, 1571, 1764, 2299, 3048, 3075, 3098, 3129, 3635, 3874
Zero-point energy: 66.9 kcal/mol
Entropy at 298.15 K (vibrations below 60 cm^-1 counted as 60): 390.4 J/(mol K)
Rotational constants (GHz): 3.803, 1.136, 0.975

14
N#CCNC(=O)CO
N -2.714 1.903 -1.595
C -2.190 0.905 -1.341
C -1.504 -0.361 -1.042
N -0.182 -0.154 -0.512
C 0.087 -0.410 0.790
O -0.722 -0.856 1.581
C 1.505 -0.104 1.223
O 2.279 0.311 0.111
H -1.470 -0.959 -1.952
H -2.072 -0.903 -0.288
H 0.547 0.253 -1.073
H 1.441 0.672 1.987
H 1.904 -1.010 1.682
H 3.089 0.713 0.428

N#Cc1ccc(CC(=O)NCB(O)O)cc1, C10H11BN2O3:

Vibrational wavenumbers, cm⁻¹: 17, 27, 39, 58, 80, 119, 146, 160, 216, 236, 263, 320, 326, 368, 408, 433, 446, 474, 512, 546, 548, 574, 626, 635, 657, 698, 724, 766, 776, 835, 847, 860, 861, 875, 944, 959, 979, 994, 1039, 1042, 1090, 1127, 1154, 1200, 1203, 1219, 1235, 1270, 1295, 1314, 1317, 1330, 1348, 1422, 1444, 1461, 1468, 1470, 1549, 1576, 1610, 1661, 1705, 2282, 3029, 3066, 3114, 3124, 3184, 3185, 3211, 3211, 3585, 3639, 3848
Zero-point energy: 130.6 kcal/mol
Entropy at 298.15 K (vibrations below 60 cm^-1 counted as 60): 519.8 J/(mol K)
Rotational constants (GHz): 1.050, 0.229, 0.206

27
N#Cc1ccc(CC(=O)NCB(O)O)cc1
N -0.878 -0.373 5.856
C -0.572 -0.035 4.791
C -0.195 0.381 3.472
C -0.944 1.353 2.807
C -0.571 1.750 1.530
C 0.544 1.194 0.902
C 0.922 1.600 -0.492
C 0.365 0.741 -1.621
O 0.689 0.986 -2.782
N -0.468 -0.252 -1.288
C -1.164 -1.083 -2.276
B -0.215 -1.997 -3.172
O -0.562 -3.309 -3.294
O 0.872 -1.518 -3.815
C 1.284 0.224 1.581
C 0.924 -0.185 2.857
H -1.805 1.789 3.291
H -1.151 2.506 1.016
H 0.592 2.617 -0.702
H 2.004 1.590 -0.619
H -0.696 -0.369 -0.317
H -1.749 -0.427 -2.928
H -1.870 -1.704 -1.730
H 0.034 -3.772 -3.888
H 0.959 -0.560 -3.664
H 2.152 -0.214 1.105
H 1.501 -0.933 3.380

NC(=O)CC(=O)NCCO, C5H10N2O3:

Vibrational wavenumbers, cm⁻¹: 28, 44, 74, 106, 163, 185, 249, 257, 343, 387, 414, 494, 510, 582, 609, 640, 671, 717, 754, 803, 904, 940, 963, 993, 1095, 1103, 1118, 1143, 1212, 1260, 1284, 1310, 1324, 1383, 1403, 1418, 1463, 1480, 1491, 1512, 1608, 1633, 1721, 1755, 2998, 3050, 3063, 3083, 3115, 3136, 3528, 3610, 3666, 3753
Zero-point energy: 103.7 kcal/mol
Entropy at 298.15 K (vibrations below 60 cm^-1 counted as 60): 431.4 J/(mol K)
Rotational constants (GHz): 3.299, 0.653, 0.569

20
NC(=O)CC(=O)NCCO
N 1.389 3.385 0.100
C 0.606 2.368 -0.323
O 0.459 2.113 -1.508
C -0.099 1.597 0.773
C -0.045 0.078 0.667
O -0.027 -0.591 1.696
N -0.070 -0.433 -0.569
C 0.058 -1.858 -0.848
C -1.100 -2.712 -0.343
O -0.969 -3.099 1.002
H 1.550 3.559 1.072
H 1.878 3.928 -0.588
H -1.152 1.883 0.732
H 0.274 1.851 1.762
H -0.017 0.237 -1.325
H 0.126 -1.946 -1.931
H 0.984 -2.238 -0.414
H -1.127 -3.632 -0.927
H -2.038 -2.174 -0.521
H -0.680 -2.315 1.493

NC(=O)CC(=O)NCCc1ccccc1, C11H14N2O2:

Vibrational wavenumbers, cm⁻¹: 18, 32, 39, 53, 60, 108, 126, 223, 254, 296, 354, 370, 399, 414, 423, 458, 502, 513, 536, 576, 587, 628, 666, 700, 716, 751, 768, 793, 855, 865, 910, 935, 942, 964, 977, 992, 1009, 1019, 1048, 1054, 1096, 1110, 1136, 1173, 1178, 1198, 1216, 1234, 1264, 1286, 1331, 1343, 1358, 1370, 1377, 1399, 1474, 1482, 1486, 1496, 1533, 1563, 1624, 1631, 1654, 1727, 1768, 3054, 3072, 3074, 3108, 3133, 3148, 3165, 3168, 3186, 3197, 3208, 3546, 3641, 3707
Zero-point energy: 151.3 kcal/mol
Entropy at 298.15 K (vibrations below 60 cm^-1 counted as 60): 503.7 J/(mol K)
Rotational constants (GHz): 0.883, 0.444, 0.335

29
NC(=O)CC(=O)NCCc1ccccc1
N 0.086 -0.373 -3.525
C -0.398 -1.327 -2.698
O -1.570 -1.646 -2.640
C 0.660 -2.027 -1.849
C 1.563 -1.039 -1.142
O 2.305 -0.288 -1.763
N 1.481 -1.033 0.206
C 2.092 0.031 0.981
C 1.311 1.347 0.874
C -0.134 1.160 1.242
C -1.085 0.894 0.257
C -2.408 0.626 0.594
C -2.799 0.634 1.928
C -1.863 0.909 2.919
C -0.540 1.166 2.577
H -0.573 0.161 -4.061
H 1.032 -0.046 -3.396
H 0.137 -2.685 -1.162
H 1.287 -2.625 -2.511
H 0.716 -1.534 0.621
H 3.107 0.170 0.618
H 2.135 -0.301 2.017
H 1.782 2.080 1.530
H 1.395 1.713 -0.149
H -0.789 0.895 -0.785
H -3.125 0.408 -0.185
H -3.827 0.429 2.194
H -2.163 0.924 3.958
H 0.185 1.377 3.354

NC(=O)CC(=O)NCCl, C4H7ClN2O2:

Vibrational wavenumbers, cm⁻¹: 35, 56, 75, 86, 207, 266, 297, 326, 401, 432, 518, 578, 613, 670, 711, 726, 760, 854, 916, 966, 1046, 1095, 1149, 1202, 1272, 1280, 1293, 1344, 1417, 1466, 1482, 1578, 1633, 1748, 1771, 3066, 3127, 3143, 3203, 3514, 3609, 3752
Zero-point energy: 76.7 kcal/mol
Entropy at 298.15 K (vibrations below 60 cm^-1 counted as 60): 415.9 J/(mol K)
Rotational constants (GHz): 2.222, 0.756, 0.658

16
NC(=O)CC(=O)NCCl
N -2.733 -0.600 0.534
C -1.558 0.053 0.657
O -1.006 0.201 1.736
C -0.988 0.619 -0.627
C 0.468 0.259 -0.895
O 0.849 -0.008 -2.015
N 1.291 0.330 0.189
C 2.638 -0.093 0.088
Cl 2.834 -1.869 0.358
H -3.142 -1.001 1.358
H -3.150 -0.775 -0.359
H -1.551 0.313 -1.505
H -1.047 1.705 -0.545
H 0.839 0.376 1.094
H 3.007 0.101 -0.911
H 3.246 0.388 0.843

NC(=O)CC(=O)NC[N+](=O)[O-], C4H7N3O4:

Vibrational wavenumbers, cm⁻¹: 29, 47, 60, 74, 95, 198, 294, 299, 337, 346, 410, 485, 539, 563, 573, 619, 674, 716, 730, 784, 877, 895, 919, 968, 1098, 1106, 1175, 1214, 1280, 1287, 1308, 1360, 1408, 1419, 1468, 1468, 1580, 1632, 1634, 1751, 1778, 3069, 3126, 3147, 3196, 3503, 3606, 3748
Zero-point energy: 84.2 kcal/mol
Entropy at 298.15 K (vibrations below 60 cm^-1 counted as 60): 442.0 J/(mol K)
Rotational constants (GHz): 1.992, 0.665, 0.599

18
NC(=O)CC(=O)NC[N+](=O)[O-]
N -2.089 1.842 -1.228
C -1.495 1.273 -0.158
O -2.079 0.493 0.578
C -0.060 1.692 0.095
C 0.909 0.526 0.207
O 2.009 0.562 -0.300
N 0.465 -0.528 0.958
C 1.199 -1.727 0.937
N 0.985 -2.523 -0.351
O 1.607 -3.568 -0.419
O 0.228 -2.080 -1.192
H -1.572 2.394 -1.883
H -3.023 1.554 -1.457
H 0.329 2.353 -0.673
H -0.052 2.225 1.047
H -0.530 -0.545 1.146
H 0.903 -2.402 1.731
H 2.267 -1.541 0.961